**Bond lengths and angles of C=C(C)COC(=O)/C=C\Cl (computed, isolated molecules, atoms numbered as in the SMILES, hydrogens last)**

bond: length (Å)
C1=C2: 1.333
C2-C3: 1.498
C2-C4: 1.495
C4-O5: 1.442
O5-C6: 1.347
C6=O7: 1.204
C6-C8: 1.476
C8=C9: 1.334
C9-Cl10: 1.708

angle: value (degrees)
C1-C2-C3: 123.2
C1-C2-C4: 120.2
C3-C2-C4: 116.5
C2-C4-O5: 107.8
C4-O5-C6: 114.3
O5-C6-O7: 123.7
O5-C6-C8: 109.5
O7-C6-C8: 126.8
C6-C8-C9: 126.1
C8-C9-Cl10: 126.3